Enthalpies of homolysis, computed (isolated molecules, 298.15 K, ±0.5 kcal/mol)

CSc1ccc2c(NC(C)=O)c[nH]c2c1

bond	radicals formed	enthalpy of homolysis (kcal/mol)
C-N	CSc1ccc2[c]c[nH]c2c1 + CC([NH])=O	116.0
C-H	CSc1ccc2c(NC(C)=O)[c][nH]c2c1 + hydrogen atom, [H]	115.1
C-H	CSc1[c]c2[nH]cc(NC(C)=O)c2cc1 + hydrogen atom, [H]	113.0
C-H	CSc1[c]cc2c(NC(C)=O)c[nH]c2c1 + hydrogen atom, [H]	112.8
C-H	CSc1c[c]c2c(NC(C)=O)c[nH]c2c1 + hydrogen atom, [H]	112.2
C-H	[CH2]C(=O)Nc1c[nH]c2cc(SC)ccc12 + hydrogen atom, [H]	97.5
C-H	[CH2]Sc1ccc2c(NC(C)=O)c[nH]c2c1 + hydrogen atom, [H]	93.1
C-C	CSc1ccc2c(N[C]=O)c[nH]c2c1 + methyl radical, [CH3]	89.2
N-H	CSc1ccc2c([N]C(C)=O)c[nH]c2c1 + hydrogen atom, [H]	89.1
C-S	C[S] + CC(=O)Nc1c[nH]c2c[c]ccc12	86.2
N-H	CSc1ccc2c(c1)[N]C=C2NC(C)=O + hydrogen atom, [H]	84.6
C-N	CSc1ccc2c([NH])c[nH]c2c1 + acetyl radical, C[C]=O	79.6
C-S	methyl radical, [CH3] + CC(=O)Nc1c[nH]c2cc([S])ccc12	64.2

C=CCOC=COC(F)(F)F

bond	radicals formed	enthalpy of homolysis (kcal/mol)
C-F	C=CCOC=CO[C](F)F + fluorine atom, [F]	128.0
C-H	C=CCOC=[C]OC(F)(F)F + hydrogen atom, [H]	112.0
C-H	[CH]=CCOC=COC(F)(F)F + hydrogen atom, [H]	111.2
C-H	C=CCO[C]=COC(F)(F)F + hydrogen atom, [H]	110.0
C-H	C=[C]COC=COC(F)(F)F + hydrogen atom, [H]	109.7
C-O	[CH]=COCC=C + [O]C(F)(F)F	106.4
C-O	C=CC[O] + [CH]=COC(F)(F)F	99.9
C-C	vinyl radical, [CH]=C + [CH2]OC=COC(F)(F)F	98.4
C-H	C=C[CH]OC=COC(F)(F)F + hydrogen atom, [H]	83.4
C-O	C=CCOC=C[O] + F[C](F)F	71.1
C-O	allyl radical, [CH2]C=C + [O]C=COC(F)(F)F	44.8

C#Cc1ccc2cc(S(C)(=O)=O)oc2c1

bond	radicals formed	enthalpy of homolysis (kcal/mol)
C-C	[C]#C + CS(=O)(=O)c1cc2cc[c]cc2o1	139.8
C-H	[C]#Cc1ccc2cc(S(C)(=O)=O)oc2c1 + hydrogen atom, [H]	130.9
C-H	C#Cc1ccc2[c]c(S(C)(=O)=O)oc2c1 + hydrogen atom, [H]	122.0
C-H	C#Cc1[c]c2oc(S(C)(=O)=O)cc2cc1 + hydrogen atom, [H]	116.9
C-H	C#Cc1[c]cc2cc(S(C)(=O)=O)oc2c1 + hydrogen atom, [H]	114.8
C-H	C#Cc1c[c]c2cc(S(C)(=O)=O)oc2c1 + hydrogen atom, [H]	114.2
C-H	C#Cc1ccc2cc(S([CH2])(=O)=O)oc2c1 + hydrogen atom, [H]	104.2
C-S	C#Cc1ccc2c[c]oc2c1 + C[S](=O)=O	85.4
C-S	C#Cc1ccc2cc([S](=O)=O)oc2c1 + methyl radical, [CH3]	73.6

CC(=O)C1CN1C(=O)O

bond	radicals formed	enthalpy of homolysis (kcal/mol)
C-O	CC(=O)C1CN1[C]=O + hydroxyl radical, [OH]	110.1
O-H	CC(=O)C1CN1C([O])=O + hydrogen atom, [H]	109.7
C-H	CC(=O)C1[CH]N1C(=O)O + hydrogen atom, [H]	106.1
C-H	CC(=O)[C]1CN1C(=O)O + hydrogen atom, [H]	101.2
C-H	[CH2]C(=O)C1CN1C(=O)O + hydrogen atom, [H]	99.3
C-C	acetyl radical, C[C]=O + O=C(O)N1[CH]C1	90.0
C-N	CC(=O)C1C[N]1 + O=[C]O	87.9
C-C	methyl radical, [CH3] + O=[C]C1CN1C(=O)O	87.2

Nc1ccc(C(F)(F)F)o1

bond	radicals formed	enthalpy of homolysis (kcal/mol)
C-H	Nc1[c]cc(C(F)(F)F)o1 + hydrogen atom, [H]	121.3
C-H	Nc1c[c]c(C(F)(F)F)o1 + hydrogen atom, [H]	120.7
C-F	Nc1ccc([C](F)F)o1 + fluorine atom, [F]	118.6
C-C	Nc1cc[c]o1 + F[C](F)F	117.5
C-N	amino radical, [NH2] + FC(F)(F)c1cc[c]o1	113.0
N-H	[NH]c1ccc(C(F)(F)F)o1 + hydrogen atom, [H]	81.2

C1=CC1C1CO1

bond	radicals formed	enthalpy of homolysis (kcal/mol)
C-H	[C]1=CC1C1CO1 + hydrogen atom, [H]	108.2
C-H	C1=CC1[C]1CO1 + hydrogen atom, [H]	103.4
C-H	[CH]1OC1C1C=C1 + hydrogen atom, [H]	103.3
C-H	C1=C[C]1C1CO1 + hydrogen atom, [H]	101.0
C-C	[CH]1C=C1 + [CH]1CO1	97.5